# Vibrations (computed, isolated molecules, harmonic)

## FC(F)(F)O[C@]12CCS[C@]1(/C=C/c1nnno1)OCN2, C9H9F3N4O3S

Harmonic vibrations (cm^-1): 36, 40, 46, 55, 90, 113, 125, 142, 146, 189, 212, 236, 270, 278, 332, 357, 373, 398, 449, 464, 484, 506, 559, 596, 609, 631, 663, 683, 696, 699, 717, 746, 780, 784, 830, 850, 856, 866, 962, 969, 981, 990, 992, 1002, 1020, 1041, 1052, 1060, 1110, 1118, 1145, 1165, 1180, 1193, 1222, 1233, 1240, 1253, 1279, 1286, 1320, 1331, 1365, 1386, 1402, 1422, 1452, 1495, 1524, 1543, 1570, 1696, 3052, 3094, 3105, 3107, 3147, 3161, 3196, 3217, 3585
Zero-point energy: 524 kJ/mol
Entropy at 298.15 K (vibrations below 60 cm^-1 counted as 60): 558.0 J/(mol K)
Rotational constants (GHz): 0.813, 0.158, 0.151

## FC(F)(F)O[C@]12CCS[C@@]1(/C=C/c1nnno1)OCN2, C9H9F3N4O3S

Harmonic vibrations (cm^-1): 30, 32, 46, 56, 82, 98, 115, 147, 178, 207, 223, 242, 262, 304, 327, 360, 371, 411, 436, 442, 497, 512, 553, 569, 632, 672, 682, 684, 691, 701, 713, 739, 764, 799, 830, 852, 858, 890, 953, 977, 981, 988, 1004, 1006, 1020, 1043, 1059, 1086, 1093, 1110, 1126, 1177, 1205, 1218, 1224, 1234, 1264, 1266, 1288, 1299, 1319, 1325, 1359, 1395, 1400, 1429, 1477, 1487, 1495, 1536, 1555, 1712, 3052, 3059, 3071, 3128, 3138, 3160, 3204, 3225, 3547
Zero-point energy: 525 kJ/mol
Entropy at 298.15 K (vibrations below 60 cm^-1 counted as 60): 557.5 J/(mol K)
Rotational constants (GHz): 0.437, 0.218, 0.175